Acidities of OB(O)Cc1cnno1, computed (isolated molecules, 298.15 K, machine-learned potential, ±2 kJ/mol):

ion formed        atom  deprotonation enthalpy (kJ/mol)
[O-]B(O)Cc1cnno1  O     1437.2